## Conformers, calculated (isolated molecules, atoms numbered as in the SMILES, hydrogens last, machine-learned potential, ±0.004 eV)

### C=C(C)C/N=C(\CC(=C)C)OC

conformer	shape	energy above the lowest (eV)
1	C1-C2-C4-N5 6°; C2-C4-N5-C6 -91°; N5-C6-C7-C8 -86°; C6-C7-C8-C9 3°; N5-C6-O11-C12 2°	0.000
2	C1-C2-C4-N5 -5°; C2-C4-N5-C6 -105°; N5-C6-C7-C8 72°; C6-C7-C8-C9 -126°; N5-C6-O11-C12 0°	0.001
3	C1-C2-C4-N5 -122°; C2-C4-N5-C6 135°; N5-C6-C7-C8 -82°; C6-C7-C8-C9 6°; N5-C6-O11-C12 2°	0.011
4	C1-C2-C4-N5 126°; C2-C4-N5-C6 -94°; N5-C6-C7-C8 -82°; C6-C7-C8-C9 127°; N5-C6-O11-C12 2°	0.016
5	C1-C2-C4-N5 1°; C2-C4-N5-C6 167°; N5-C6-C7-C8 -85°; C6-C7-C8-C9 5°; N5-C6-O11-C12 2°	0.026

### Oc1cc(C2CC2)on1

conformer	shape	energy above the lowest (eV)
1	H10-O1-C2-C3 -179°; C3-C4-C5-C6 -65°	0.000
2	H10-O1-C2-C3 -180°; C3-C4-C5-C6 -35°	0.002
3	H10-O1-C2-C3 1°; C3-C4-C5-C6 -36°	0.169
4	H10-O1-C2-C3 -2°; C3-C4-C5-C6 -133°	0.207

16
Oc1cc(C2CC2)on1 conformer 1, 0.000 eV
O -0.5357 -0.1595 3.5569
C -0.5658 -0.4803 2.2552
C 0.2080 0.1461 1.2470
C -0.1669 -0.5167 0.1232
C 0.1828 -0.3867 -1.2926
C -0.1997 0.8816 -2.0235
C 1.2348 0.6044 -1.6998
O -1.0799 -1.4592 0.4211
N -1.3309 -1.4337 1.7988
H -1.1438 -0.7488 4.0150
H 0.9230 0.9381 1.3607
H 0.1164 -1.3082 -1.8513
H -0.5240 0.7813 -3.0473
H -0.7084 1.6362 -1.4442
H 1.8951 0.3194 -2.5031
H 1.6951 1.1859 -0.9159

16
Oc1cc(C2CC2)on1 conformer 2, 0.002 eV
O -2.1503 -1.0351 2.6848
C -1.2817 -0.3012 1.9736
C -0.7993 -0.6383 0.6858
C 0.0351 0.3942 0.3978
C 0.8809 0.7207 -0.7511
C 1.5519 -0.3999 -1.5069
C 0.4151 0.3398 -2.1349
O 0.0564 1.2742 1.4136
N -0.7954 0.8212 2.4299
H -2.3059 -0.5744 3.5159
H -1.0410 -1.5009 0.0941
H 1.4243 1.6467 -0.6435
H 2.5487 -0.2167 -1.8757
H 1.3682 -1.4008 -1.1474
H 0.6322 1.0300 -2.9346
H -0.5394 -0.1595 -2.2015

16
Oc1cc(C2CC2)on1 conformer 3, 0.169 eV
O -3.1686 1.7714 0.4777
C -2.2872 0.7839 0.2359
C -0.8683 0.8531 0.2206
C -0.5048 -0.4227 -0.0730
C 0.7830 -1.0940 -0.2537
C 1.9191 -0.3387 -0.8994
C 1.9678 -0.6418 0.5634
O -1.5958 -1.1877 -0.2195
N -2.7453 -0.4111 -0.0204
H -2.6855 2.5833 0.6373
H -0.2369 1.7050 0.3988
H 0.6979 -2.1477 -0.4701
H 2.5672 -0.8933 -1.5594
H 1.7128 0.6769 -1.2008
H 2.6487 -1.4047 0.9064
H 1.7958 0.1680 1.2560

16
Oc1cc(C2CC2)on1 conformer 4, 0.207 eV
O -2.0509 0.9813 -2.9614
C -1.5468 0.7665 -1.7325
C -0.1902 0.5948 -1.3474
C -0.2696 0.4087 -0.0056
C 0.7422 0.1969 1.0404
C 0.5342 -0.9071 2.0382
C 1.5999 -1.0410 0.9923
O -1.5555 0.4607 0.3848
N -2.3730 0.6887 -0.7245
H -1.3274 1.0387 -3.5869
H 0.6919 0.6045 -1.9613
H 1.2140 1.0985 1.4046
H 0.8377 -0.7167 3.0551
H -0.3581 -1.5028 1.9270
H 2.6301 -0.9413 1.2955
H 1.4214 -1.7303 0.1816

### OCCC[P@](CBr)[C@H]1CCOC1

conformer	shape	energy above the lowest (eV)
1	H13-O1-C2-C3 -77°; O1-C2-C3-C4 74°; C2-C3-C4-P5 -58°; C3-C4-P5-C6 -61°; C4-P5-C6-Br7 -50°	0.000
2	H13-O1-C2-C3 179°; O1-C2-C3-C4 -63°; C2-C3-C4-P5 174°; C3-C4-P5-C6 177°; C4-P5-C6-Br7 -55°	0.055
3	H13-O1-C2-C3 77°; O1-C2-C3-C4 -63°; C2-C3-C4-P5 -76°; C3-C4-P5-C6 -158°; C4-P5-C6-Br7 75°; hydrogen bond O1-H···O11 1.90 Å	0.092
4	H13-O1-C2-C3 63°; O1-C2-C3-C4 172°; C2-C3-C4-P5 65°; C3-C4-P5-C6 -90°; C4-P5-C6-Br7 -49°	0.105
5	H13-O1-C2-C3 -177°; O1-C2-C3-C4 61°; C2-C3-C4-P5 -178°; C3-C4-P5-C6 -71°; C4-P5-C6-Br7 -44°	0.134

### OCCC[P@](CBr)[C@@H]1CCOC1

conformer	shape	energy above the lowest (eV)
1	H13-O1-C2-C3 -179°; O1-C2-C3-C4 -62°; C2-C3-C4-P5 -173°; C3-C4-P5-C6 -66°; C4-P5-C6-Br7 -50°	0.000
2	H13-O1-C2-C3 -64°; O1-C2-C3-C4 -178°; C2-C3-C4-P5 -176°; C3-C4-P5-C6 -65°; C4-P5-C6-Br7 -49°	0.002
3	H13-O1-C2-C3 39°; O1-C2-C3-C4 61°; C2-C3-C4-P5 -156°; C3-C4-P5-C6 -169°; C4-P5-C6-Br7 75°; hydrogen bond O1-H···O11 2.02 Å	0.022
4	H13-O1-C2-C3 -64°; O1-C2-C3-C4 -178°; C2-C3-C4-P5 -175°; C3-C4-P5-C6 -67°; C4-P5-C6-Br7 -51°	0.054
5	H13-O1-C2-C3 -178°; O1-C2-C3-C4 65°; C2-C3-C4-P5 -173°; C3-C4-P5-C6 -168°; C4-P5-C6-Br7 74°	0.087